Electron affinities of radicals (computed, isolated molecules, 298.15 K, ±0.6 kcal/mol)

{"radical": "Cc1cccc(C(=O)[CH]C=O)c1", "anion": "Cc1cccc(C(=O)[CH-]C=O)c1", "electron_affinity_kcal_per_mol": 68.9}
{"radical": "CC(C)(C)c1c([NH])cccc1CO", "anion": "CC(C)(C)c1c([NH-])cccc1CO", "electron_affinity_kcal_per_mol": 44.0}
{"radical": "CC(C)(C)c1c(N)cccc1C[O]", "anion": "CC(C)(C)c1c(N)cccc1C[O-]", "electron_affinity_kcal_per_mol": 51.1}